Calculated conformers of C=C[C@H]1[C@H]2CC[C@@H]2C[C@H]1C(=O)Nc1ccccc1F (isolated molecules, atoms numbered as in the SMILES, hydrogens last, ±0.4 kJ/mol)

conformer,shape,ΔE (kJ/mol)
1,C1-C2-C3-C4 133°; C8-C9-C10-O11 26°; C9-C10-N12-C13 -169°; C10-N12-C13-C14 -11°,0.00
2,C1-C2-C3-C4 130°; C8-C9-C10-O11 28°; C9-C10-N12-C13 -171°; C10-N12-C13-C14 -5°,0.06
3,C1-C2-C3-C4 132°; C8-C9-C10-O11 22°; C9-C10-N12-C13 -167°; C10-N12-C13-C14 -18°,0.24
4,C1-C2-C3-C4 -90°; C8-C9-C10-O11 5°; C9-C10-N12-C13 -175°; C10-N12-C13-C14 -8°,8.18
5,C1-C2-C3-C4 144°; C8-C9-C10-O11 -146°; C9-C10-N12-C13 168°; C10-N12-C13-C14 14°,8.50